A distorted molecule: calculated positions (Å) and forces (kJ/mol/Å, ±0.9); atoms in the order of the SMILES, hydrogens last

N[C@H]1CC1=O

Energy above the relaxed shape: 67.0 kJ/mol

atom x y z Fx Fy Fz
N1 -0.262 0.192 1.477 -362.0 -524.7 -376.8
C2 -0.290 0.410 0.051 70.7 -60.5 -22.5
C3 0.968 -0.114 -0.732 -236.7 194.8 -336.6
C4 -0.333 -0.809 -0.884 -91.9 185.5 91.3
O5 -1.109 -1.602 -1.339 79.2 -9.7 -6.4
H6 -1.235 0.017 1.739 70.7 23.8 48.1
H7 0.121 0.881 1.921 240.1 480.8 319.8
H8 -0.722 1.360 -0.316 31.9 -59.0 -5.2
H9 1.667 -0.685 -0.286 231.1 -133.0 176.2
H10 1.309 0.532 -1.602 -33.3 -98.0 111.9

Bond to hydrogen, length, relaxed length, force on H away from its neighbour:
N1–H6 1.023 1.010 -59.0
N1–H7 0.905 1.010 624.7
C2–H8 1.106 1.088 -61.4
C3–H9 1.007 1.081 313.9
C3–H10 1.136 1.081 -151.4